Effects of one substituent (computed, gas phase, 298.15 K, ±2 kJ/mol):

**Bond dissociation enthalpy**

substituent	molecule	product	bond dissociation enthalpy (kJ/mol)
2-furyl	CS(=O)(=O)CC(N)c1ccco1	CS(=O)(=O)C[C](N)c1ccco1 + [H]	318
4-methylphenyl	Cc1ccc(C(N)CS(C)(=O)=O)cc1	Cc1ccc([C](N)CS(C)(=O)=O)cc1 + [H]	329
methoxymethyl	COCC(N)CS(C)(=O)=O	COC[C](N)CS(C)(=O)=O + [H]	369
methyl	CC(N)CS(C)(=O)=O	C[C](N)CS(C)(=O)=O + [H]	370
aminomethyl	CS(=O)(=O)CC(N)CN	CS(=O)(=O)C[C](N)CN + [H]	370
2-oxopropyl	CC(=O)CC(N)CS(C)(=O)=O	CC(=O)C[C](N)CS(C)(=O)=O + [H]	372
cyanomethyl	CS(=O)(=O)CC(N)CC#N	CS(=O)(=O)C[C](N)CC#N + [H]	380
hydroxy	CS(=O)(=O)CC(N)O	CS(=O)(=O)C[C](N)O + [H]	381

substituent	molecule	product	bond dissociation enthalpy (kJ/mol)
2-furyl	CN(Cc1ccc(F)cc1)C(=O)Cc1ccco1	CN([C]=O)Cc1ccc(F)cc1 + [CH2]c1ccco1	294
methylthio	CSCC(=O)N(C)Cc1ccc(F)cc1	[CH2]SC + CN([C]=O)Cc1ccc(F)cc1	328
fluoro	CN(Cc1ccc(F)cc1)C(=O)CF	CN([C]=O)Cc1ccc(F)cc1 + [CH2]F	352
silyl	CN(Cc1ccc(F)cc1)C(=O)C[SiH3]	CN([C]=O)Cc1ccc(F)cc1 + [CH2][SiH3]	354
allyl	C=CCCC(=O)N(C)Cc1ccc(F)cc1	[CH2]CC=C + CN([C]=O)Cc1ccc(F)cc1	361
H	CC(=O)N(C)Cc1ccc(F)cc1	[CH3] + CN([C]=O)Cc1ccc(F)cc1	361

**Proton affinity**

substituent	molecule	product	proton affinity (kJ/mol)
cyano	COC(=O)C(O)C(=O)OCC#N	COC(=O)C([OH2+])C(=O)OCC#N	793
fluoro	COC(=O)C(O)C(=O)OCF	COC(=O)C([OH2+])C(=O)OCF	805
bromo	COC(=O)C(O)C(=O)OCBr	COC(=O)C([OH2+])C(=O)OCBr	807
ethyl	CCCOC(=O)C(O)C(=O)OC	CCCOC(=O)C([OH2+])C(=O)OC	832
isopropyl	COC(=O)C(O)C(=O)OCC(C)C	COC(=O)C([OH2+])C(=O)OCC(C)C	832
phenyl	COC(=O)C(O)C(=O)OCc1ccccc1	COC(=O)C([OH2+])C(=O)OCc1ccccc1	834
methylsulfonyl	COC(=O)C(O)C(=O)OCS(C)(=O)=O	COC(=O)C([OH2+])C(=O)OCS(C)(=O)=O	835
carboxy	COC(=O)C(O)C(=O)OCC(=O)O	COC(=O)C([OH2+])C(=O)OCC(=O)O	839